Enthalpies of isomers of C17H24N2O (computed, isolated molecules, 298.15 K, ±0.9 kcal/mol)

isomer,enthalpy above the lowest of these (kcal/mol)
O=C(N[C@@H]1CNCC[C@@H]2CCCC[C@H]21)c1ccccc1,0.0
CCc1ccc(/N=C/[C@@H]2CC[C@H]3OCNC[C@@H]3C2)cc1,20.3
CC(C)(C)[C@@H]1CCC[C@@H](C#N)C[C@@H]1/C=C/c1cocn1,35.6